**Vibrations, calculated (isolated molecules, harmonic)**

**N#C[C@H]1CC[C@H](Oc2cc(/N=N/c3ccccc3)c[nH]2)N1, C15H15N5O**

Vibrational wavenumbers, cm⁻¹: 13, 22, 25, 48, 62, 70, 96, 136, 141, 179, 213, 244, 255, 298, 308, 354, 374, 390, 415, 469, 483, 523, 528, 537, 547, 584, 624, 635, 638, 676, 694, 702, 737, 746, 778, 789, 793, 804, 844, 856, 886, 910, 929, 942, 962, 984, 988, 993, 1007, 1016, 1017, 1025, 1041, 1080, 1095, 1104, 1115, 1154, 1170, 1172, 1184, 1204, 1222, 1245, 1262, 1268, 1327, 1336, 1343, 1347, 1351, 1369, 1382, 1393, 1431, 1464, 1475, 1488, 1500, 1505, 1508, 1522, 1575, 1628, 1636, 1644, 2292, 3053, 3086, 3092, 3098, 3144, 3155, 3182, 3192, 3200, 3210, 3221, 3279, 3284, 3582, 3686
Zero-point energy: 751.2 kJ/mol
Entropy at 298.15 K (vibrations below 60 cm^-1 counted as 60): 579.7 J/(mol K)
Rotational constants (GHz): 0.628, 0.116, 0.103

**N#C[C@H]1CC[C@@H](Oc2cc(/N=N/c3ccccc3)c[nH]2)N1, C15H15N5O**

Vibrational wavenumbers, cm⁻¹: 12, 19, 31, 47, 56, 78, 109, 126, 141, 184, 200, 233, 271, 300, 308, 340, 410, 416, 430, 475, 515, 522, 540, 564, 574, 587, 624, 648, 667, 700, 704, 733, 758, 764, 779, 781, 799, 808, 854, 857, 858, 910, 919, 942, 962, 978, 984, 993, 1007, 1015, 1017, 1024, 1041, 1084, 1094, 1096, 1128, 1148, 1169, 1171, 1180, 1216, 1222, 1242, 1262, 1268, 1305, 1328, 1342, 1343, 1355, 1365, 1380, 1385, 1438, 1455, 1471, 1487, 1490, 1505, 1513, 1523, 1564, 1624, 1635, 1645, 2277, 3088, 3092, 3098, 3109, 3140, 3157, 3181, 3190, 3199, 3209, 3221, 3281, 3283, 3546, 3626
Zero-point energy: 752.1 kJ/mol
Entropy at 298.15 K (vibrations below 60 cm^-1 counted as 60): 574.4 J/(mol K)
Rotational constants (GHz): 0.918, 0.115, 0.108

**c1ccc2c3c(ccc2c1)CCCCN3, C14H15N**

Vibrational wavenumbers, cm⁻¹: 64, 80, 154, 176, 203, 268, 288, 339, 361, 381, 428, 454, 466, 504, 527, 546, 572, 594, 682, 689, 702, 747, 755, 800, 817, 826, 841, 868, 877, 902, 953, 962, 966, 971, 992, 999, 1051, 1073, 1101, 1115, 1147, 1161, 1178, 1194, 1215, 1231, 1238, 1277, 1289, 1310, 1319, 1344, 1379, 1379, 1401, 1407, 1409, 1430, 1458, 1477, 1485, 1490, 1497, 1508, 1510, 1558, 1622, 1645, 1674, 2984, 3020, 3025, 3029, 3071, 3078, 3082, 3083, 3169, 3174, 3179, 3189, 3193, 3206, 3616
Zero-point energy: 678.4 kJ/mol
Entropy at 298.15 K (vibrations below 60 cm^-1 counted as 60): 437.8 J/(mol K)
Rotational constants (GHz): 1.309, 0.447, 0.346

**COC[C@](N)(C#N)CCC#N, C7H11N3O**

Vibrational wavenumbers, cm⁻¹: 55, 71, 82, 94, 112, 163, 175, 200, 234, 275, 319, 341, 367, 375, 412, 444, 512, 586, 700, 733, 782, 905, 940, 956, 990, 1025, 1049, 1084, 1156, 1166, 1190, 1227, 1239, 1252, 1281, 1301, 1344, 1355, 1413, 1428, 1480, 1483, 1493, 1502, 1508, 1522, 1663, 2275, 2301, 2995, 3008, 3044, 3056, 3065, 3069, 3105, 3125, 3154, 3506, 3589
Zero-point energy: 474.2 kJ/mol
Entropy at 298.15 K (vibrations below 60 cm^-1 counted as 60): 464.0 J/(mol K)
Rotational constants (GHz): 2.125, 0.530, 0.484